A distorted molecule, computed positions (Å), relaxed positions (Å), forces (eV/Å, ±0.009) and work on the way back, half of force times distance (eV). Atoms in the order of the SMILES, hydrogens last

C=C[C@@H](O/C=C/C1CCC1)[N+](=O)[O-]

atom x y z x0 y0 z0 Fx Fy Fz work
C1 -1.787 -0.752 -4.191 -1.787 -0.752 -4.191 0.031 -0.004 0.025 0.000
C2 -2.265 -0.344 -3.019 -2.265 -0.344 -3.019 0.017 -0.004 -0.001 0.000
C3 -1.419 -0.297 -1.794 -1.419 -0.297 -1.794 -0.027 -0.013 -0.028 0.000
O4 -1.643 0.887 -1.132 -1.643 0.887 -1.132 0.018 0.003 0.019 0.000
C5 -0.815 1.171 -0.072 -0.815 1.171 -0.072 -0.056 0.014 -0.037 0.000
C6 0.150 0.405 0.433 0.150 0.405 0.433 -0.074 0.243 0.082 0.000
C7 0.977 0.839 1.589 0.977 0.839 1.589 -0.851 2.934 1.018 0.000
C8 2.522 0.775 1.475 2.522 0.775 1.475 -0.075 0.215 0.118 0.000
C9 2.567 0.344 2.957 2.567 0.344 2.957 -0.001 0.009 -0.006 0.000
C10 1.097 -0.101 2.816 1.097 -0.101 2.816 -0.034 0.178 0.037 0.000
N11 -1.833 -1.484 -0.899 -1.833 -1.484 -0.899 -0.007 0.038 0.010 0.000
O12 -2.799 -1.337 -0.180 -2.799 -1.337 -0.180 -0.001 -0.007 -0.007 0.000
O13 -1.166 -2.499 -1.021 -1.166 -2.499 -1.021 0.015 -0.024 -0.004 0.000
H14 -2.416 -0.792 -5.066 -2.416 -0.792 -5.066 -0.018 0.002 -0.021 0.000
H15 -0.755 -1.057 -4.301 -0.755 -1.057 -4.301 -0.016 0.003 0.003 0.000
H16 -3.293 -0.036 -2.887 -3.293 -0.036 -2.887 -0.005 -0.001 0.005 0.000
H17 -0.366 -0.485 -1.999 -0.366 -0.485 -1.999 0.011 -0.004 0.000 0.000
H18 -1.059 2.143 0.331 -1.059 2.143 0.331 0.020 -0.014 0.007 0.000
H19 0.364 -0.579 0.032 0.364 -0.579 0.032 0.037 -0.015 0.029 0.000
H20 0.614 2.035 1.985 0.675 1.835 1.919 1.045 -3.479 -1.163 0.418
H21 3.045 1.682 1.177 3.045 1.682 1.177 0.006 -0.027 -0.005 0.000
H22 2.819 -0.043 0.821 2.819 -0.043 0.821 -0.031 -0.036 -0.039 0.000
H23 3.302 -0.401 3.248 3.302 -0.401 3.248 0.002 -0.018 -0.004 0.000
H24 2.655 1.208 3.614 2.655 1.208 3.614 -0.002 -0.002 -0.006 0.000
H25 1.029 -1.143 2.501 1.029 -1.143 2.501 -0.007 0.015 -0.037 0.000
H26 0.417 0.063 3.648 0.417 0.063 3.648 0.002 -0.009 0.005 0.000

Sum of the work: 0.418 eV. Energy above the relaxed shape: 0.514 eV